# Computed reaction enthalpies from bond strengths (isolated molecules, 298.15 K, bond dissociation enthalpies in kJ/mol, from a machine-learned potential, ±2 kJ/mol)

O=CCCC(=O)CCl + S → O=C(CS)CCl + CC=O: ΔH 27 kJ/mol
  broken: C-C in O=CCCC(=O)CCl 329, S-H in S 380
  formed: C-S in O=C(CS)CCl 283, C-H in CC=O 399